## Geometry (calculated, isolated molecules, Å, at the energy minimum)

37
C13H18N2O2S2
H 0.042 4.462 -0.538
O 1.731 -0.685 -2.778
C 0.632 1.023 -0.559
H -0.428 -1.739 -1.720
H -1.882 -0.797 -1.374
C -0.129 0.431 -1.764
C 0.937 2.515 -0.642
H 1.637 2.768 0.160
O 2.196 -3.758 2.881
C -0.479 -0.892 0.287
N 1.311 -4.821 2.680
H 0.371 0.656 1.584
H -1.900 3.831 0.871
H -2.490 -1.044 1.073
C -1.547 -1.591 1.105
H -1.733 -2.593 0.716
S -1.740 1.491 0.825
C 0.836 0.132 -2.891
S -1.155 -1.723 2.875
H -0.892 1.135 -2.097
C 0.164 -2.866 2.806
H -0.402 3.304 1.638
H 2.054 -1.718 3.104
H -0.960 3.280 -1.365
H 1.244 0.653 -4.817
H 1.459 2.719 -1.580
C 1.493 -2.623 2.947
H 1.583 0.483 -0.503
C 0.123 -4.283 2.644
C -0.284 3.420 -0.519
H 0.462 -1.434 0.417
C -0.804 -0.850 -1.219
C -1.048 3.159 0.769
C -0.185 0.565 0.649
N 0.664 0.864 -4.025
H -0.738 -4.916 2.506
H -0.142 1.443 -4.151
SMILES: NC(=O)[C@H]1C[C@H](CSc2cnoc2)[C@@H]2SCCC[C@@H]21

27
C10H7ClN6O2S
O -1.810 -2.119 1.014
N 0.233 1.068 1.321
N 2.344 -0.983 0.868
C -0.640 0.147 0.852
H 2.254 -3.551 -1.285
N 0.044 2.289 0.849
H 0.052 -2.890 -0.355
H -3.231 3.577 -2.083
N 0.486 -2.232 0.273
C -1.024 2.164 0.028
C -2.622 0.483 -0.807
C -1.502 0.825 -0.015
C -2.725 2.827 -1.492
H -4.067 1.265 -2.149
C 3.654 -0.809 0.689
C 2.645 -2.736 -0.691
H -1.281 4.197 -0.684
S -0.572 -1.500 1.339
H 1.019 0.865 1.921
C -1.649 3.183 -0.725
N 3.931 -2.491 -0.800
C 1.826 -1.972 0.166
O 0.011 -1.554 2.630
Cl 4.355 0.480 1.576
H -3.000 -0.529 -0.824
C -3.208 1.487 -1.532
N 4.475 -1.491 -0.085
SMILES: O=S(=O)(Nc1cnnc(Cl)n1)c1[nH]nc2ccccc12

26
C7H15NO2Si
H 2.582 2.897 1.891
H 0.023 -2.225 -2.680
H 3.575 1.509 1.413
C 2.652 2.052 1.205
N 1.513 1.173 1.382
H 2.660 2.412 0.182
H -1.850 -2.803 0.282
Si -1.179 -0.823 -1.046
C 0.658 0.996 0.359
C -0.621 0.169 0.515
H -2.433 -0.202 -3.075
O 0.801 1.487 -0.760
H -1.345 1.102 -2.566
H -2.810 -2.677 -1.194
H 0.596 -0.171 2.705
C -2.358 -2.104 -0.383
H 0.842 -2.259 -1.122
C 0.318 -1.612 -1.827
H -2.875 0.841 -1.722
H 2.312 0.155 3.004
H 1.085 1.360 3.428
O -1.321 0.264 1.509
H -3.156 -1.627 0.185
H 1.012 -0.848 -2.175
C -2.040 0.342 -2.214
C 1.361 0.593 2.703
SMILES: CN(C)C(=O)C(=O)[Si](C)(C)C

31
C15H14FN
H 3.505 1.078 -0.524
H 0.387 0.730 -1.387
C -1.304 -2.077 -0.548
H 2.989 -1.982 0.391
H 3.219 3.219 0.721
C -1.726 0.583 -1.153
C 2.115 -0.007 0.697
H -4.735 0.044 -1.792
C 2.279 -1.288 -0.045
C -4.222 0.336 -0.875
H -1.879 1.628 -1.390
C 1.252 0.070 1.790
C -2.591 -1.557 -0.541
C 1.149 -1.889 -0.812
H 0.683 -0.803 2.080
N 2.303 -1.306 -1.514
F 1.647 3.525 2.742
H -4.214 1.423 -0.830
C 2.677 2.330 1.005
C 2.827 1.129 0.318
C -2.825 -0.217 -0.847
H -3.426 -2.203 -0.300
H 2.041 -0.387 -1.858
C -0.203 -1.274 -0.851
C 1.091 1.258 2.490
C 1.807 2.368 2.078
H 1.131 -2.970 -0.868
C -0.435 0.066 -1.156
H -4.809 -0.037 -0.037
H -1.148 -3.123 -0.314
H 0.416 1.337 3.329
SMILES: Cc1ccc([C@H]2N[C@H]2c2ccc(F)cc2)cc1

27
C9H13NO2S2
H -2.932 3.101 2.695
C 1.385 -1.299 -2.980
H 1.107 -3.420 -3.148
H -0.807 0.178 1.736
H -3.206 0.924 1.467
C -2.077 2.471 2.460
H -0.275 2.096 -0.444
N -0.077 1.561 0.391
C -2.364 1.586 1.257
C 1.486 -0.209 -2.126
C 1.375 -0.423 -0.756
C -1.177 0.720 0.866
H 0.834 -4.137 0.778
H 1.121 -1.821 0.842
C 1.179 -2.577 -2.474
H -2.659 2.196 0.399
C 1.077 -2.782 -1.097
H 1.671 0.787 -2.502
H -1.853 1.864 3.337
S 0.835 -4.430 -0.526
H -1.467 -0.011 0.106
H 1.475 -1.158 -4.048
S 1.437 0.957 0.346
O 1.718 0.442 1.646
O 2.239 1.966 -0.264
C 1.174 -1.694 -0.231
H -1.218 3.113 2.273
SMILES: CCCNS(=O)(=O)c1cccc(S)c1

23
C7H12F3N
C -0.508 -1.080 1.114
H 0.036 1.837 -0.516
C 0.442 1.151 1.521
F 2.119 -0.635 -0.122
H 1.219 -0.687 2.382
C -0.782 -0.144 -0.072
F 2.591 1.451 -0.356
C 0.323 0.926 0.008
C 1.649 0.529 -0.594
H -1.706 0.407 0.124
H -1.439 -1.485 1.507
F 1.579 0.401 -1.931
H -0.372 1.812 1.817
H 0.099 -1.925 0.790
H -0.290 -0.162 3.099
C 0.254 -0.237 2.160
H -0.091 -1.462 -1.627
C -0.985 -0.875 -1.388
N -1.382 0.049 -2.449
H 1.374 1.634 1.806
H -1.758 -0.464 -3.235
H -0.572 0.544 -2.797
H -1.800 -1.585 -1.243
SMILES: NC[C@H]1CCC[C@H]1C(F)(F)F